Effects of one substituent (computed, isolated molecules, 298.15 K, machine-learned potential, ±0.5 kcal/mol)

Bond dissociation enthalpy

{"substituent": "vinyl", "molecule": "C=CCOCOCS(C)(=O)=O", "product": "C=C[CH]OCOCS(C)(=O)=O + [H]", "bond_dissociation_enthalpy_kcal_per_mol": 82.7}
{"substituent": "dihydroxyboryl", "molecule": "CS(=O)(=O)COCOCB(O)O", "product": "CS(=O)(=O)COCO[CH]B(O)O + [H]", "bond_dissociation_enthalpy_kcal_per_mol": 89.7}
{"substituent": "cyclopropyl", "molecule": "CS(=O)(=O)COCOCC1CC1", "product": "CS(=O)(=O)COCO[CH]C1CC1 + [H]", "bond_dissociation_enthalpy_kcal_per_mol": 94.5}
{"substituent": "isopropyl", "molecule": "CC(C)COCOCS(C)(=O)=O", "product": "CC(C)[CH]OCOCS(C)(=O)=O + [H]", "bond_dissociation_enthalpy_kcal_per_mol": 96.8}
{"substituent": "H", "molecule": "COCOCS(C)(=O)=O", "product": "[CH2]OCOCS(C)(=O)=O + [H]", "bond_dissociation_enthalpy_kcal_per_mol": 97.7}
{"substituent": "methoxy", "molecule": "COCOCOCS(C)(=O)=O", "product": "CO[CH]OCOCS(C)(=O)=O + [H]", "bond_dissociation_enthalpy_kcal_per_mol": 99.3}
{"substituent": "fluoro", "molecule": "CS(=O)(=O)COCOCF", "product": "CS(=O)(=O)COCO[CH]F + [H]", "bond_dissociation_enthalpy_kcal_per_mol": 101.1}

Deprotonation enthalpy

{"substituent": "nitro", "molecule": "CC(=O)c1cccc(NC[N+](=O)[O-])c1", "product": "CC(=O)c1cccc(N[CH-][N+](=O)[O-])c1", "deprotonation_enthalpy_kcal_per_mol": 344.1}
{"substituent": "formyl", "molecule": "CC(=O)c1cccc(NCC=O)c1", "product": "CC(=O)c1cccc(N[CH-]C=O)c1", "deprotonation_enthalpy_kcal_per_mol": 347.9}
{"substituent": "acetyl", "molecule": "CC(=O)CNc1cccc(C(C)=O)c1", "product": "CC(=O)[CH-]Nc1cccc(C(C)=O)c1", "deprotonation_enthalpy_kcal_per_mol": 350.7}
{"substituent": "carboxy", "molecule": "CC(=O)c1cccc(NCC(=O)O)c1", "product": "CC(=O)c1cccc(N[CH-]C(=O)O)c1", "deprotonation_enthalpy_kcal_per_mol": 354.6}
{"substituent": "methylsulfonyl", "molecule": "CC(=O)c1cccc(NCS(C)(=O)=O)c1", "product": "CC(=O)c1cccc(N[CH-]S(C)(=O)=O)c1", "deprotonation_enthalpy_kcal_per_mol": 354.9}
{"substituent": "cyano", "molecule": "CC(=O)c1cccc(NCC#N)c1", "product": "CC(=O)c1cccc(N[CH-]C#N)c1", "deprotonation_enthalpy_kcal_per_mol": 357.2}
{"substituent": "methoxycarbonyl", "molecule": "COC(=O)CNc1cccc(C(C)=O)c1", "product": "COC(=O)[CH-]Nc1cccc(C(C)=O)c1", "deprotonation_enthalpy_kcal_per_mol": 357.8}
{"substituent": "carbamoyl", "molecule": "CC(=O)c1cccc(NCC(N)=O)c1", "product": "CC(=O)c1cccc(N[CH-]C(N)=O)c1", "deprotonation_enthalpy_kcal_per_mol": 361.7}

Proton affinity

{"substituent": "cyano", "molecule": "Cc1cccc(C(=O)OCC#N)c1", "product": "Cc1cccc(C(=[OH+])OCC#N)c1", "proton_affinity_kcal_per_mol": 194.8}
{"substituent": "nitro", "molecule": "Cc1cccc(C(=O)OC[N+](=O)[O-])c1", "product": "Cc1cccc(C(=[OH+])OC[N+](=O)[O-])c1", "proton_affinity_kcal_per_mol": 195.1}
{"substituent": "trifluoromethyl", "molecule": "Cc1cccc(C(=O)OCC(F)(F)F)c1", "product": "Cc1cccc(C(=[OH+])OCC(F)(F)F)c1", "proton_affinity_kcal_per_mol": 196.7}
{"substituent": "fluoro", "molecule": "Cc1cccc(C(=O)OCF)c1", "product": "Cc1cccc(C(=[OH+])OCF)c1", "proton_affinity_kcal_per_mol": 198.2}
{"substituent": "bromo", "molecule": "Cc1cccc(C(=O)OCBr)c1", "product": "Cc1cccc(C(=[OH+])OCBr)c1", "proton_affinity_kcal_per_mol": 198.9}
{"substituent": "chloro", "molecule": "Cc1cccc(C(=O)OCCl)c1", "product": "Cc1cccc(C(=[OH+])OCCl)c1", "proton_affinity_kcal_per_mol": 200.1}
{"substituent": "hydroxy", "molecule": "Cc1cccc(C(=O)OCO)c1", "product": "Cc1cccc(C(=[OH+])OCO)c1", "proton_affinity_kcal_per_mol": 201.8}
{"substituent": "mercapto", "molecule": "Cc1cccc(C(=O)OCS)c1", "product": "Cc1cccc(C(=[OH+])OCS)c1", "proton_affinity_kcal_per_mol": 202.5}
{"substituent": "formyl", "molecule": "Cc1cccc(C(=O)OCC=O)c1", "product": "Cc1cccc(C(=[OH+])OCC=O)c1", "proton_affinity_kcal_per_mol": 203.4}
{"substituent": "ethynyl", "molecule": "C#CCOC(=O)c1cccc(C)c1", "product": "C#CCOC(=[OH+])c1cccc(C)c1", "proton_affinity_kcal_per_mol": 204.2}
{"substituent": "H", "molecule": "COC(=O)c1cccc(C)c1", "product": "COC(=[OH+])c1cccc(C)c1", "proton_affinity_kcal_per_mol": 204.3}
{"substituent": "methylsulfonyl", "molecule": "Cc1cccc(C(=O)OCS(C)(=O)=O)c1", "product": "Cc1cccc(C(=[OH+])OCS(C)(=O)=O)c1", "proton_affinity_kcal_per_mol": 204.7}
{"substituent": "carbamoyl", "molecule": "Cc1cccc(C(=O)OCC(N)=O)c1", "product": "Cc1cccc(C(=[OH+])OCC(N)=O)c1", "proton_affinity_kcal_per_mol": 206.4}
{"substituent": "methyl", "molecule": "CCOC(=O)c1cccc(C)c1", "product": "CCOC(=[OH+])c1cccc(C)c1", "proton_affinity_kcal_per_mol": 206.6}
{"substituent": "carboxy", "molecule": "Cc1cccc(C(=O)OCC(=O)O)c1", "product": "Cc1cccc(C(=[OH+])OCC(=O)O)c1", "proton_affinity_kcal_per_mol": 206.8}
{"substituent": "vinyl", "molecule": "C=CCOC(=O)c1cccc(C)c1", "product": "C=CCOC(=[OH+])c1cccc(C)c1", "proton_affinity_kcal_per_mol": 207.1}
{"substituent": "ethyl", "molecule": "CCCOC(=O)c1cccc(C)c1", "product": "CCCOC(=[OH+])c1cccc(C)c1", "proton_affinity_kcal_per_mol": 207.3}
{"substituent": "isopropyl", "molecule": "Cc1cccc(C(=O)OCC(C)C)c1", "product": "Cc1cccc(C(=[OH+])OCC(C)C)c1", "proton_affinity_kcal_per_mol": 207.8}
{"substituent": "cyclopropyl", "molecule": "Cc1cccc(C(=O)OCC2CC2)c1", "product": "Cc1cccc(C(=[OH+])OCC2CC2)c1", "proton_affinity_kcal_per_mol": 208.0}
{"substituent": "tert-butyl", "molecule": "Cc1cccc(C(=O)OCC(C)(C)C)c1", "product": "Cc1cccc(C(=[OH+])OCC(C)(C)C)c1", "proton_affinity_kcal_per_mol": 208.0}
{"substituent": "phenyl", "molecule": "Cc1cccc(C(=O)OCc2ccccc2)c1", "product": "Cc1cccc(C(=[OH+])OCc2ccccc2)c1", "proton_affinity_kcal_per_mol": 208.1}
{"substituent": "methylthio", "molecule": "CSCOC(=O)c1cccc(C)c1", "product": "CSCOC(=[OH+])c1cccc(C)c1", "proton_affinity_kcal_per_mol": 208.4}
{"substituent": "aminomethyl", "molecule": "Cc1cccc(C(=O)OCCN)c1", "product": "Cc1cccc(C(=[OH+])OCCN)c1", "proton_affinity_kcal_per_mol": 209.8}
{"substituent": "methoxy", "molecule": "COCOC(=O)c1cccc(C)c1", "product": "COCOC(=[OH+])c1cccc(C)c1", "proton_affinity_kcal_per_mol": 209.8}
{"substituent": "acetyl", "molecule": "CC(=O)COC(=O)c1cccc(C)c1", "product": "CC(=O)COC(=[OH+])c1cccc(C)c1", "proton_affinity_kcal_per_mol": 210.1}
{"substituent": "methoxycarbonyl", "molecule": "COC(=O)COC(=O)c1cccc(C)c1", "product": "COC(=O)COC(=[OH+])c1cccc(C)c1", "proton_affinity_kcal_per_mol": 210.9}
{"substituent": "acetoxy", "molecule": "CC(=O)OCOC(=O)c1cccc(C)c1", "product": "CC(=O)OCOC(=[OH+])c1cccc(C)c1", "proton_affinity_kcal_per_mol": 212.0}
{"substituent": "benzyl", "molecule": "Cc1cccc(C(=O)OCCc2ccccc2)c1", "product": "Cc1cccc(C(=[OH+])OCCc2ccccc2)c1", "proton_affinity_kcal_per_mol": 212.2}
{"substituent": "hydroxymethyl", "molecule": "Cc1cccc(C(=O)OCCO)c1", "product": "Cc1cccc(C(=[OH+])OCCO)c1", "proton_affinity_kcal_per_mol": 214.1}